Calculated enthalpies of isomers of C12H20 (isolated molecules, 298.15 K, machine-learned potential, ±0.02 eV)

| isomer | relative enthalpy (eV) |
| --- | --- |
| C=CC[C@@H]1CCC=C[C@H]1C(C)C | 0.259 |
| CC[C@H]1C=C[C@H](C(C)(C)C)C=C1 | 0.000 |
| C=C(C)[C@@H]1C=CCC[C@H]1C(C)C | 0.096 |